Electron affinities of radicals, computed (gas phase, 298.15 K, from a machine-learned potential, ±2 kJ/mol)

| radical | anion | electron affinity (kJ/mol) |
| --- | --- | --- |
| C=CCNC(=O)[CH]C1CC1 | C=CCNC(=O)[CH-]C1CC1 | 142.1 |
| NC(=O)c1ccc(C[O])cc1 | NC(=O)c1ccc(C[O-])cc1 | 231.1 |
| COC(=O)c1ccc2c(c1)[N]C=C2C | COC(=O)c1ccc2c(C)c[n-]c2c1 | 257.0 |
| C=CC[N]C(=O)CC1CC1 | C=CC[N-]C(=O)CC1CC1 | 272.3 |
| [C]#CCC1CC=CCC1 | [C-]#CCC1CC=CCC1 | 285.3 |
| [NH]C(=O)c1ccc(CO)cc1 | [NH-]C(=O)c1ccc(CO)cc1 | 304.5 |